# Bonds broken and formed (calculated, isolated molecules, 298.15 K, bond dissociation enthalpies in kJ/mol, machine-learned potential, ±2 kJ/mol)

O=Cc1ccnc(Br)n1 + OO → O=CO + Oc1ccnc(Br)n1: ΔH -352 kJ/mol
  broken: C-C in O=Cc1ccnc(Br)n1 385, O-O in OO 210
  formed: C-O in O=CO 457, C-O in Oc1ccnc(Br)n1 490

C#CCC(=O)C=O + Br → C#CCC(=O)Br + C=O: ΔH 12 kJ/mol
  broken: C-C in C#CCC(=O)C=O 303, Br-H in Br 365
  formed: C-Br in C#CCC(=O)Br 288, C-H in C=O 368

CC(=O)CC(Br)CP(C)C + N → CP(C)CN + CC(=O)CCBr: ΔH 57 kJ/mol
  broken: C-C in CC(=O)CC(Br)CP(C)C 354, N-H in N 449
  formed: C-N in CP(C)CN 331, C-H in CC(=O)CCBr 415

CS(=O)C=CC(=O)CC(F)(F)F + S → CS(=O)C=CS + O=CCC(F)(F)F: ΔH 39 kJ/mol
  broken: C-C in CS(=O)C=CC(=O)CC(F)(F)F 398, S-H in S 380
  formed: C-S in CS(=O)C=CS 362, C-H in O=CCC(F)(F)F 377